**Bond lengths and angles (computed, gas phase, atoms numbered as in the SMILES, hydrogens last)**

C#C[C@H](C=O)/C=C\c1ccc(Cl)cc1

bond: length (Å)
C1#C2: 1.205
C2-C3: 1.463
C3-C4: 1.528
C4=O5: 1.204
C3-C6: 1.511
C6=C7: 1.339
C7-C8: 1.470
C8:C9: 1.398
C9:C10: 1.390
C10:C11: 1.387
C11-Cl12: 1.730
C11:C13: 1.389
C13:C14: 1.387
C14:C8: 1.400

angle: value (degrees)
C1-C2-C3: 177.6
C2-C3-C4: 108.9
C2-C3-C6: 110.7
C4-C3-C6: 108.5
C3-C4-O5: 123.4
C3-C6-C7: 126.3
C6-C7-C8: 128.6
C7-C8-C9: 123.4
C7-C8-C14: 118.2
C9-C8-C14: 118.4
C8-C9-C10: 120.8
C9-C10-C11: 119.5
C10-C11-Cl12: 119.6
C10-C11-C13: 121.0

N#Cc1ccc([C@H]2N[C@H]2[C@H]2CO2)cc1

bond: length (Å)
N1#C2: 1.158
C2-C3: 1.434
C3:C4: 1.396
C4:C5: 1.388
C5:C6: 1.394
C6-C7: 1.488
C7-N8: 1.464
N8-C9: 1.466
C9-C10: 1.482
C10-C11: 1.461
C11-O12: 1.430
C6:C13: 1.396
C13:C14: 1.386
C14:C3: 1.396
C9-C7: 1.492
O12-C10: 1.430

angle: value (degrees)
N1-C2-C3: 179.8
C2-C3-C4: 120.0
C2-C3-C14: 119.9
C4-C3-C14: 120.1
C3-C4-C5: 119.9
C4-C5-C6: 120.4
C5-C6-C7: 121.4
C5-C6-C13: 119.4
C7-C6-C13: 119.2
C6-C7-N8: 117.5
C6-C7-C9: 122.3
N8-C7-C9: 59.5
C7-N8-C9: 61.2
N8-C9-C10: 116.3

FC(F)(F)OC[SiH2]C1CCC1

bond: length (Å)
F1-C2: 1.340
C2-F3: 1.337
C2-F4: 1.321
C2-O5: 1.337
O5-C6: 1.447
C6-Si7: 1.890
Si7-C8: 1.861
C8-C9: 1.559
C9-C10: 1.544
C10-C11: 1.544
C11-C8: 1.558

angle: value (degrees)
F1-C2-F3: 106.5
F1-C2-F4: 108.2
F1-C2-O5: 112.5
F3-C2-F4: 108.3
F3-C2-O5: 112.8
F4-C2-O5: 108.4
C2-O5-C6: 114.9
O5-C6-Si7: 108.3
C6-Si7-C8: 112.6
Si7-C8-C9: 116.0
Si7-C8-C11: 114.7
C9-C8-C11: 88.1
C8-C9-C10: 88.9
C9-C10-C11: 89.2

CO[C@H]1CCC[C@H](CO)N1

bond: length (Å)
C1-O2: 1.407
O2-C3: 1.429
C3-C4: 1.518
C4-C5: 1.526
C5-C6: 1.526
C6-C7: 1.521
C7-C8: 1.513
C8-O9: 1.424
C7-N10: 1.456
N10-C3: 1.438

angle: value (degrees)
C1-O2-C3: 112.9
O2-C3-C4: 106.1
O2-C3-N10: 114.7
C4-C3-N10: 109.6
C3-C4-C5: 110.9
C4-C5-C6: 110.7
C5-C6-C7: 110.4
C6-C7-C8: 111.8
C6-C7-N10: 108.7
C8-C7-N10: 108.4
C7-C8-O9: 112.0
C7-N10-C3: 114.2

CO[C@H]1CCC[C@@H](CO)N1

bond: length (Å)
C1-O2: 1.416
O2-C3: 1.399
C3-C4: 1.517
C4-C5: 1.527
C5-C6: 1.527
C6-C7: 1.524
C7-C8: 1.516
C8-O9: 1.412
C7-N10: 1.468
N10-C3: 1.460

angle: value (degrees)
C1-O2-C3: 113.0
O2-C3-C4: 108.1
O2-C3-N10: 110.1
C4-C3-N10: 112.3
C3-C4-C5: 110.3
C4-C5-C6: 111.1
C5-C6-C7: 110.2
C6-C7-C8: 113.2
C6-C7-N10: 112.3
C8-C7-N10: 107.7
C7-C8-O9: 111.3
C7-N10-C3: 111.6

CN(C)[C@H](NC(=O)c1ccccc1)C1CC1

bond: length (Å)
C1-N2: 1.453
N2-C3: 1.452
N2-C4: 1.452
C4-N5: 1.460
N5-C6: 1.363
C6=O7: 1.220
C6-C8: 1.499
C8:C9: 1.395
C9:C10: 1.391
C10:C11: 1.390
C11:C12: 1.392
C12:C13: 1.388
C4-C14: 1.511
C14-C15: 1.498
C15-C16: 1.503
C13:C8: 1.394
C16-C14: 1.504

angle: value (degrees)
C1-N2-C3: 110.6
C1-N2-C4: 111.6
C3-N2-C4: 114.0
N2-C4-N5: 113.8
N2-C4-C14: 111.0
N5-C4-C14: 111.3
C4-N5-C6: 122.2
N5-C6-O7: 123.1
N5-C6-C8: 115.6
O7-C6-C8: 121.3
C6-C8-C9: 123.2
C6-C8-C13: 117.2
C9-C8-C13: 119.5
C8-C9-C10: 120.2